Calculated conformers of CS[C@@H](O)/C=C\CC(=O)O (gas phase, atoms numbered as in the SMILES, hydrogens last, machine-learned potential, ±0.4 kJ/mol)

conformer,shape,ΔE (kJ/mol)
1,C1-S2-C3-O4 61°; S2-C3-O4-H15 60°; S2-C3-C5-C6 -126°; C5-C6-C7-C8 82°; C6-C7-C8-O9 -80°; hydrogen bond O4-H···O9 1.89 Å,0.00
2,C1-S2-C3-O4 -73°; S2-C3-O4-H15 68°; S2-C3-C5-C6 -132°; C5-C6-C7-C8 84°; C6-C7-C8-O9 -75°; hydrogen bond O4-H···O9 1.91 Å,2.76
3,C1-S2-C3-O4 63°; S2-C3-O4-H15 154°; S2-C3-C5-C6 -89°; C5-C6-C7-C8 -92°; C6-C7-C8-O9 49°; hydrogen bond O4-H···O9 1.94 Å,5.31
4,C1-S2-C3-O4 -65°; S2-C3-O4-H15 -49°; S2-C3-C5-C6 -110°; C5-C6-C7-C8 173°; C6-C7-C8-O9 4°,7.33
5,C1-S2-C3-O4 -67°; S2-C3-O4-H15 -44°; S2-C3-C5-C6 -126°; C5-C6-C7-C8 87°; C6-C7-C8-O9 3°,7.52